Computed positions (Å), relaxed molecules. Atoms in the order of the SMILES, hydrogens last

# N#C[C@H](c1ccccc1)[N+](=O)[O-]

C3 [C@H]: H13, C4, N10 anticlockwise seen from C2

atom x y z
N1 1.408 3.208 1.036
C2 1.307 2.293 0.339
C3 1.128 1.159 -0.564
C4 -0.005 0.247 -0.165
C5 -0.317 0.045 1.176
C6 -1.332 -0.840 1.517
C7 -2.031 -1.518 0.523
C8 -1.715 -1.314 -0.816
C9 -0.699 -0.432 -1.162
N10 2.414 0.337 -0.592
O11 2.655 -0.218 -1.649
O12 3.056 0.258 0.436
H13 1.005 1.511 -1.584
H14 0.227 0.578 1.945
H15 -1.578 -0.998 2.557
H16 -2.822 -2.203 0.793
H17 -2.257 -1.839 -1.588
H18 -0.444 -0.274 -2.201

# C[Si](C)(C)[C@H]1O[C@@H]1S

atom x y z
C1 1.532 -1.391 -0.628
Si2 -0.019 -0.667 0.116
C3 -1.439 -1.865 -0.019
C4 0.253 -0.175 1.892
C5 -0.471 0.876 -0.858
O6 -1.547 1.676 -0.266
C7 -0.259 2.233 -0.331
S8 -0.169 3.647 -1.429
H9 1.391 -1.631 -1.683
H10 1.812 -2.313 -0.116
H11 2.371 -0.699 -0.550
H12 -1.247 -2.766 0.565
H13 -2.358 -1.410 0.353
H14 -1.610 -2.165 -1.053
H15 1.150 0.434 2.015
H16 -0.599 0.391 2.271
H17 0.367 -1.061 2.519
H18 -0.553 0.834 -1.941
H19 0.229 2.375 0.627
H20 1.167 3.679 -1.486

# OC[C@H](O)[C@@H](O)CCl

C3 [C@H]: H12, O4, C5 anticlockwise seen from C2
C5 [C@@H]: H14, O6, C7 clockwise seen from C3

atom x y z
O1 -1.799 -1.482 0.164
C2 -1.614 -0.227 -0.461
C3 -0.162 0.017 -0.812
O4 0.180 -0.962 -1.781
C5 0.787 -0.122 0.373
O6 2.128 -0.034 -0.087
C7 0.528 0.835 1.515
Cl8 0.753 2.537 0.999
H9 -1.445 -2.140 -0.442
H10 -1.974 0.532 0.232
H11 -2.205 -0.152 -1.377
H12 -0.065 1.023 -1.237
H13 1.143 -0.992 -1.814
H14 0.676 -1.131 0.773
H15 2.314 0.897 -0.253
H16 -0.485 0.741 1.892
H17 1.239 0.661 2.316

# COC(=O)C/C=C/S(C)(=O)=O

C6=C7 E: C5 and S8 on opposite sides

atom x y z
C1 1.016 -3.917 1.265
O2 -0.085 -3.009 1.129
C3 0.179 -1.923 0.391
O4 1.242 -1.703 -0.128
C5 -1.033 -1.027 0.309
C6 -0.772 0.179 -0.532
C7 -0.931 1.425 -0.096
S8 -0.674 2.781 -1.181
C9 0.856 3.462 -0.623
O10 -1.706 3.740 -0.917
O11 -0.471 2.273 -2.505
H12 1.325 -4.282 0.290
H13 1.856 -3.419 1.742
H14 0.649 -4.728 1.881
H15 -1.849 -1.616 -0.116
H16 -1.336 -0.758 1.321
H17 -0.446 0.023 -1.552
H18 -1.256 1.686 0.902
H19 0.757 3.755 0.419
H20 1.037 4.337 -1.243
H21 1.641 2.724 -0.757